**Computed vibrations of C[C@@H](/N=C/c1ccccc1)O[C@@H]1C[C@@H](S(C)(=O)=O)C[C@@](C)(NO)C1, C17H26N2O4S (isolated molecules, harmonic)**

Harmonic vibrations (cm^-1): 16, 22, 30, 37, 56, 81, 90, 92, 113, 128, 135, 147, 182, 190, 209, 220, 232, 245, 268, 270, 280, 299, 305, 327, 347, 354, 356, 391, 411, 415, 442, 458, 464, 473, 500, 514, 540, 547, 566, 603, 626, 677, 704, 706, 742, 769, 786, 825, 863, 864, 873, 874, 891, 896, 918, 938, 946, 958, 961, 969, 985, 994, 996, 1004, 1014, 1015, 1017, 1038, 1046, 1082, 1092, 1099, 1104, 1120, 1144, 1152, 1165, 1174, 1178, 1180, 1190, 1212, 1242, 1248, 1273, 1294, 1305, 1328, 1338, 1347, 1350, 1351, 1353, 1366, 1367, 1371, 1383, 1390, 1393, 1401, 1406, 1415, 1427, 1461, 1466, 1471, 1484, 1485, 1492, 1493, 1497, 1501, 1507, 1521, 1531, 1630, 1652, 1701, 3010, 3017, 3022, 3028, 3049, 3050, 3050, 3063, 3068, 3070, 3099, 3105, 3114, 3126, 3131, 3148, 3156, 3166, 3171, 3178, 3184, 3195, 3205, 3211, 3455, 3837
Zero-point energy: 264.9 kcal/mol
Entropy at 298.15 K (vibrations below 60 cm^-1 counted as 60): 687.1 J/(mol K)
Rotational constants (GHz): 0.389, 0.103, 0.088